Bond dissociation enthalpies, computed (gas phase, 298.15 K, some bonds left out, from a machine-learned potential, ±0.5 kcal/mol)

O=C(C=CC(O)c1ccncc1)B(O)O

bond	radicals formed	bond dissociation enthalpy (kcal/mol)
C-C	O=[C]B(O)O + [CH]=CC(O)c1ccncc1	92.9
C-C	[CH]=CC(=O)B(O)O + O[CH]c1ccncc1	85.2
C-O	O=C(C=C[CH]c1ccncc1)B(O)O + [OH]	69.9
C-C	O=C(C=C[CH]O)B(O)O + [c]1ccncc1	77.7
C-B	O=[C]C=CC(O)c1ccncc1 + O[B]O	93.0
B-O	O=C([B]O)C=CC(O)c1ccncc1 + [OH]	151.2
C-H	O=C([C]=CC(O)c1ccncc1)B(O)O + [H]	106.6
C-H	O=C(C=[C]C(O)c1ccncc1)B(O)O + [H]	107.6
C-H	O=C(C=C[C](O)c1ccncc1)B(O)O + [H]	61.1
O-H	[O]C(C=CC(=O)B(O)O)c1ccncc1 + [H]	107.7
C-H	O=C(C=CC(O)c1[c]cncc1)B(O)O + [H]	113.3
C-H	O=C(C=CC(O)c1c[c]ncc1)B(O)O + [H]	107.6
O-H	[O]B(O)C(=O)C=CC(O)c1ccncc1 + [H]	109.7

O=C(C=CC(O)c1ccncc1)C1CO1

bond	radicals formed	bond dissociation enthalpy (kcal/mol)
C-C	O=[C]C1CO1 + [CH]=CC(O)c1ccncc1	98.5
C-C	[CH]=CC(=O)C1CO1 + O[CH]c1ccncc1	86.9
C-O	O=C(C=C[CH]c1ccncc1)C1CO1 + [OH]	73.7
C-C	O=C(C=C[CH]O)C1CO1 + [c]1ccncc1	70.0
C-C	O=[C]C=CC(O)c1ccncc1 + [CH]1CO1	89.2
C-H	O=C(C=[C]C(O)c1ccncc1)C1CO1 + [H]	107.3
C-H	O=C(C=C[C](O)c1ccncc1)C1CO1 + [H]	64.3
O-H	[O]C(C=CC(=O)C1CO1)c1ccncc1 + [H]	108.1
C-H	O=C(C=CC(O)c1[c]cncc1)C1CO1 + [H]	113.8
C-H	O=C(C=CC(O)c1c[c]ncc1)C1CO1 + [H]	107.9
C-H	O=C(C=CC(O)c1ccncc1)[C]1CO1 + [H]	97.6
C-H	O=C(C=CC(O)c1ccncc1)C1[CH]O1 + [H]	104.2

O=C(C=CCO)C(F)(F)F

bond	radicals formed	bond dissociation enthalpy (kcal/mol)
C-C	O=[C]C(F)(F)F + [CH]=CCO	101.3
C-C	[CH]=CC(=O)C(F)(F)F + [CH2]O	99.7
C-O	[CH2]C=CC(=O)C(F)(F)F + [OH]	75.8
C-C	O=[C]C=CCO + F[C](F)F	84.5
C-F	O=C(C=CCO)[C](F)F + [F]	117.0
C-H	O=C([C]=CCO)C(F)(F)F + [H]	110.7
C-H	O=C(C=[C]CO)C(F)(F)F + [H]	108.5
C-H	O=C(C=C[CH]O)C(F)(F)F + [H]	67.5
O-H	[O]CC=CC(=O)C(F)(F)F + [H]	106.1

O=C(C=CCO)CF

bond	radicals formed	bond dissociation enthalpy (kcal/mol)
C-C	O=[C]CF + [CH]=CCO	97.7
C-C	[CH]=CC(=O)CF + [CH2]O	99.3
C-O	[CH2]C=CC(=O)CF + [OH]	75.5
C-C	O=[C]C=CCO + [CH2]F	82.6
C-F	[CH2]C(=O)C=CCO + [F]	104.0
C-H	O=C([C]=CCO)CF + [H]	109.2
C-H	O=C(C=[C]CO)CF + [H]	106.9
C-H	O=C(C=C[CH]O)CF + [H]	75.1
O-H	[O]CC=CC(=O)CF + [H]	105.7
C-H	O=C([CH]F)C=CCO + [H]	90.4

O=C(C=CCO)Cc1ccccc1

bond	radicals formed	bond dissociation enthalpy (kcal/mol)
C-C	O=[C]Cc1ccccc1 + [CH]=CCO	97.2
C-C	[CH]=CC(=O)Cc1ccccc1 + [CH2]O	98.4
C-O	[CH2]C=CC(=O)Cc1ccccc1 + [OH]	76.4
C-C	O=[C]C=CCO + [CH2]c1ccccc1	71.5
C-C	[CH2]C(=O)C=CCO + [c]1ccccc1	97.0
C-H	O=C([C]=CCO)Cc1ccccc1 + [H]	109.2
C-H	O=C(C=[C]CO)Cc1ccccc1 + [H]	106.6
C-H	O=C(C=C[CH]O)Cc1ccccc1 + [H]	76.2
O-H	[O]CC=CC(=O)Cc1ccccc1 + [H]	105.6
C-H	O=C([CH]c1ccccc1)C=CCO + [H]	85.0
C-H	O=C(C=CCO)Cc1[c]cccc1 + [H]	112.7
C-H	O=C(C=CCO)Cc1c[c]ccc1 + [H]	112.6
C-H	O=C(C=CCO)Cc1cc[c]cc1 + [H]	113.0

O=C(C=CCO)OC(F)(F)F

bond	radicals formed	bond dissociation enthalpy (kcal/mol)
C-C	O=[C]OC(F)(F)F + [CH]=CCO	106.8
C-C	[CH]=CC(=O)OC(F)(F)F + [CH2]O	100.3
C-O	[CH2]C=CC(=O)OC(F)(F)F + [OH]	77.2
C-O	O=[C]C=CCO + [O]C(F)(F)F	103.4
C-O	[O]C(=O)C=CCO + F[C](F)F	99.1
C-F	O=C(C=CCO)O[C](F)F + [F]	127.3
C-H	O=C([C]=CCO)OC(F)(F)F + [H]	113.9
C-H	O=C(C=[C]CO)OC(F)(F)F + [H]	109.0
C-H	O=C(C=C[CH]O)OC(F)(F)F + [H]	76.4
O-H	[O]CC=CC(=O)OC(F)(F)F + [H]	106.1